# Computed vibrations (isolated molecules, harmonic)

## CC(=O)C/C=C(/O)Cc1ccc(C)cc1, C13H16O2

Frequencies (harmonic, cm-1): 27, 30, 41, 54, 70, 79, 105, 125, 174, 192, 286, 298, 335, 377, 391, 403, 423, 430, 457, 492, 504, 538, 598, 631, 650, 722, 780, 797, 808, 842, 849, 860, 870, 901, 950, 966, 998, 1009, 1015, 1042, 1048, 1066, 1089, 1129, 1166, 1195, 1205, 1227, 1242, 1247, 1270, 1288, 1310, 1333, 1334, 1352, 1395, 1407, 1418, 1445, 1471, 1478, 1486, 1492, 1495, 1503, 1554, 1622, 1665, 1742, 1764, 3036, 3040, 3043, 3061, 3106, 3115, 3121, 3128, 3130, 3159, 3164, 3169, 3181, 3181, 3187, 3769
Zero-point energy: 682.8 kJ/mol
Entropy at 298.15 K (vibrations below 60 cm^-1 counted as 60): 531.9 J/(mol K)
Rotational constants (GHz): 1.065, 0.330, 0.280

## CC(=O)C/C=C(\O)Cc1ccc(C)cc1, C13H16O2

Frequencies (harmonic, cm-1): 24, 31, 37, 49, 62, 103, 144, 149, 161, 221, 270, 289, 343, 344, 376, 378, 414, 484, 524, 545, 558, 594, 652, 662, 680, 723, 766, 777, 813, 823, 848, 854, 869, 940, 946, 963, 983, 1012, 1041, 1042, 1047, 1065, 1076, 1128, 1166, 1199, 1202, 1211, 1232, 1246, 1265, 1312, 1326, 1332, 1348, 1388, 1403, 1417, 1440, 1444, 1469, 1481, 1485, 1489, 1497, 1502, 1558, 1624, 1667, 1713, 1748, 3037, 3038, 3042, 3045, 3077, 3105, 3113, 3117, 3127, 3165, 3165, 3166, 3180, 3183, 3218, 3589
Zero-point energy: 683.9 kJ/mol
Entropy at 298.15 K (vibrations below 60 cm^-1 counted as 60): 525.5 J/(mol K)
Rotational constants (GHz): 1.191, 0.275, 0.250

## CC(=O)Oc1ccccc1OC(C)=O, C10H10O4

Frequencies (harmonic, cm-1): 56, 59, 66, 86, 94, 106, 113, 148, 226, 296, 300, 328, 368, 470, 479, 535, 544, 564, 593, 601, 668, 671, 744, 759, 810, 837, 880, 918, 942, 961, 995, 1029, 1030, 1055, 1068, 1069, 1126, 1172, 1206, 1231, 1257, 1285, 1301, 1324, 1405, 1409, 1480, 1482, 1487, 1488, 1494, 1537, 1645, 1652, 1822, 1838, 3063, 3065, 3142, 3142, 3181, 3183, 3194, 3205, 3215, 3230
Zero-point energy: 482.9 kJ/mol
Entropy at 298.15 K (vibrations below 60 cm^-1 counted as 60): 489.6 J/(mol K)
Rotational constants (GHz): 0.901, 0.706, 0.439

## C[Si](C)(C)[C@@H]1C=C[C@H](Oc2ccccc2)C=C1, C15H20OSi

Frequencies (harmonic, cm-1): 18, 28, 49, 61, 102, 122, 133, 146, 158, 166, 191, 195, 214, 223, 253, 257, 283, 313, 403, 420, 473, 511, 528, 564, 577, 604, 621, 637, 680, 696, 700, 703, 709, 739, 753, 764, 767, 810, 832, 852, 864, 865, 877, 896, 901, 923, 977, 987, 992, 994, 1002, 1011, 1021, 1025, 1048, 1096, 1102, 1124, 1169, 1183, 1200, 1223, 1265, 1287, 1290, 1297, 1327, 1341, 1351, 1359, 1388, 1428, 1446, 1454, 1455, 1462, 1467, 1471, 1477, 1490, 1530, 1634, 1650, 1670, 1713, 3015, 3026, 3026, 3027, 3029, 3106, 3108, 3112, 3113, 3113, 3121, 3157, 3160, 3182, 3186, 3187, 3189, 3202, 3210, 3219
Zero-point energy: 810.3 kJ/mol
Entropy at 298.15 K (vibrations below 60 cm^-1 counted as 60): 572.6 J/(mol K)
Rotational constants (GHz): 0.893, 0.222, 0.209

## CCCC(=S)OCF, C5H9FOS

Frequencies (harmonic, cm-1): 36, 61, 94, 118, 200, 257, 316, 367, 387, 451, 622, 627, 710, 811, 880, 900, 1028, 1062, 1076, 1100, 1128, 1170, 1214, 1241, 1283, 1302, 1323, 1380, 1387, 1426, 1465, 1482, 1498, 1509, 1512, 1517, 3038, 3047, 3056, 3092, 3098, 3116, 3121, 3131, 3175
Zero-point energy: 363.7 kJ/mol
Entropy at 298.15 K (vibrations below 60 cm^-1 counted as 60): 400.7 J/(mol K)
Rotational constants (GHz): 2.056, 1.231, 1.013

## O=C(/C=C\CO)c1ccncc1, C9H9NO2

Frequencies (harmonic, cm-1): 36, 47, 111, 152, 160, 196, 290, 341, 382, 384, 444, 480, 525, 590, 674, 695, 705, 751, 792, 839, 873, 895, 930, 989, 1005, 1010, 1011, 1042, 1058, 1084, 1088, 1106, 1215, 1237, 1256, 1269, 1273, 1354, 1384, 1433, 1443, 1455, 1511, 1528, 1605, 1641, 1660, 1711, 3030, 3118, 3164, 3179, 3184, 3192, 3210, 3218, 3758
Zero-point energy: 434.9 kJ/mol
Entropy at 298.15 K (vibrations below 60 cm^-1 counted as 60): 426.1 J/(mol K)
Rotational constants (GHz): 2.885, 0.463, 0.408